Tautomeric equilibria, calculated (isolated molecules, 298.15 K, ±0.2 to 0.8 kcal/mol)

tautomer A	tautomer B	ΔH (A to B) (kcal/mol)	ΔG (A to B) (kcal/mol)	B at equilibrium (%)
O=NCC[SiH3]	ON=CC[SiH3]	-16.5	-16.3	>99
O=C(NC12CCCCC1CCC2)C1CCCCC1	OC(NC12CCCCC1CCC2)=C1CCCCC1	30.1	30.5	<1
O=C(NC12CCCCC1CCC2)C1CCCCC1	OC(=NC12CCCCC1CCC2)C1CCCCC1	16.9	16.8	<1
Cc1ccc2c(C=O)c[nH]c2c1	Cc1ccc2c(c1)N=CC2=CO	15.7	15.5	<1
Cc1ccc2c(C=O)c[nH]c2c1	Cc1ccc2c(c1)N=CC2C=O	16.6	16.0	<1
CN(C=CN)CCN	CN(CC=N)CCN	2.4	1.4	9
CC(=O)C[SiH2]Cc1ccc(N)cc1	C=C(O)C[SiH2]Cc1ccc(N)cc1	13.5	14.1	<1
CC(=O)C[SiH2]Cc1ccc(N)cc1	CC(O)=C[SiH2]Cc1ccc(N)cc1	10.7	11.0	<1
N#CN1CCC(C(F)(F)F)CC1=O	N#CN1CCC(C(F)(F)F)C=C1O	17.9	18.0	<1